Computed tautomers (gas phase, 298.15 K, machine-learned potential, ±0.4 kcal/mol)

tautomer A: tautomer B, ΔH (A to B) (kcal/mol), ΔG (A to B) (kcal/mol), B at equilibrium (%)
OCCc1nc(O)ns1: OCC=C1NC(O)=NS1, 20.5, 19.3, <1
OCCc1nc(O)ns1: OCC=C1N=C(O)NS1, 25.6, 24.5, <1
OCCc1nc(O)ns1: O=C1NSC(=CCO)N1, 14.0, 13.0, <1
OCCc1nc2ccccc2o1: OCC=C1Nc2ccccc2O1, 19.4, 19.1, <1